Electron affinities of radicals (computed, isolated molecules, 298.15 K, ±0.6 kcal/mol)

| radical | anion | electron affinity (kcal/mol) |
| --- | --- | --- |
| O=C([C]1CO1)c1ccc(Cl)cc1 | O=C(c1ccc(Cl)cc1)[C-]1CO1 | 44.4 |
| C[C](CC[N+](=O)[O-])C(C)=O | CC(=O)[C-](C)CC[N+](=O)[O-] | 47.6 |
| [CH2]C(=O)C(C)CC[N+](=O)[O-] | [CH2-]C(=O)C(C)CC[N+](=O)[O-] | 54.4 |
| N#Cc1ccc(C2=CC=C[N]2)cc1 | N#Cc1ccc(-c2ccc[n-]2)cc1 | 65.1 |
| C#Cc1ccc2ccc([S])nc2c1 | C#Cc1ccc2ccc([S-])nc2c1 | 68.4 |
| [C]#Cc1ccc2ccc(S)nc2c1 | [C-]#Cc1ccc2ccc(S)nc2c1 | 79.6 |